Bonds broken and formed (calculated, gas phase, 298.15 K, bond dissociation enthalpies in kJ/mol, machine-learned potential, ±1.9 kJ/mol)

CC(C)CC(N)CCl + hydrogen, [H][H] → ammonia, N + CC(C)CCCCl
Broken: N-C in CC(C)CC(N)CCl 358.3, H-H in hydrogen, [H][H] 435.4
Formed: N-H in ammonia, N 448.6, C-H in CC(C)CCCCl 408.5
ΔH = 793.7 - 857.1 = -63.4 kJ/mol

CC(C)c1cccc(C(=O)OC[N+](=O)[O-])c1 + water, O → O=[N+]([O-])CO + CC(C)c1cccc(C(=O)O)c1
Broken: C-O in CC(C)c1cccc(C(=O)OC[N+](=O)[O-])c1 365.1, O-H in water, O 496.4
Formed: C-O in O=[N+]([O-])CO 403.9, O-H in CC(C)c1cccc(C(=O)O)c1 457.2
ΔH = 861.5 - 861.1 = 0.4 kJ/mol

C=NCBr + chloromethane, CCl → methane, C + C=NC(Cl)Br
Broken: H-C in C=NCBr 358.5, C-Cl in chloromethane, CCl 349.7
Formed: H-C in methane, C 438.0, C-Cl in C=NC(Cl)Br 286.4
ΔH = 708.2 - 724.4 = -16.2 kJ/mol